# Calculated conformers (gas phase, atoms numbered as in the SMILES, hydrogens last, machine-learned potential, ±0.1 kcal/mol)

## CC(=O)Nc1nc(C(=O)O)cs1

conformer: shape | ΔE (kcal/mol)
1: C1-C2-N4-C5 178°; C2-N4-C5-N6 -180°; N6-C7-C8-O9 -179°; C7-C8-O10-H17 0°; hydrogen bond O10-H···N6 2.08 Å | 0.00
2: C1-C2-N4-C5 178°; C2-N4-C5-N6 -180°; N6-C7-C8-O9 -179°; C7-C8-O10-H17 -180° | 1.12
3: C1-C2-N4-C5 179°; C2-N4-C5-N6 -180°; N6-C7-C8-O9 1°; C7-C8-O10-H17 -180° | 1.38
4: C1-C2-N4-C5 0°; C2-N4-C5-N6 0°; N6-C7-C8-O9 180°; C7-C8-O10-H17 0°; hydrogen bond O10-H···N6 2.08 Å | 5.35
5: C1-C2-N4-C5 0°; C2-N4-C5-N6 179°; N6-C7-C8-O9 180°; C7-C8-O10-H17 0°; hydrogen bond O10-H···N6 2.09 Å | 5.53

## O=[N+]([O-])[C@H](O)c1ccc2cnccc2c1

1: O1-N2-C4-O5 -152°; N2-C4-O5-H17 -38°; N2-C4-C6-C7 -64°; hydrogen bond O5-H···O3 2.08 Å | 0.00
2: O1-N2-C4-O5 17°; N2-C4-O5-H17 -17°; N2-C4-C6-C7 84°; hydrogen bond O5-H···O1 1.94 Å | 0.51
3: O1-N2-C4-O5 -151°; N2-C4-O5-H17 -50°; N2-C4-C6-C7 -117° | 1.37